Calculated enthalpies of isomers (gas phase, 298.15 K):

**C10H10O5 (±3 kJ/mol)**

{"isomer": "COC(=O)C(=O)CCC(=O)c1ccco1", "delta_h_relative_to_the_lowest_isomer_listed_kj_per_mol": 12.5}
{"isomer": "CC(=O)O/C=C/C(=O)OCc1ccco1", "delta_h_relative_to_the_lowest_isomer_listed_kj_per_mol": 0.0}

**C11H10N2O (±3 kJ/mol)**

{"isomer": "C#Cc1ccc(N)c(/C=C/C(N)=O)c1", "delta_h_relative_to_the_lowest_isomer_listed_kj_per_mol": 118.1}
{"isomer": "c1cc2cc3c(cc2nn1)COCC3", "delta_h_relative_to_the_lowest_isomer_listed_kj_per_mol": 109.2}
{"isomer": "O[C@H](c1ccccc1)c1cccnn1", "delta_h_relative_to_the_lowest_isomer_listed_kj_per_mol": 104.6}
{"isomer": "O=C(Cc1cc[nH]c1)c1cccnc1", "delta_h_relative_to_the_lowest_isomer_listed_kj_per_mol": 35.9}
{"isomer": "c1cc2cnc3c(c2cn1)CCCO3", "delta_h_relative_to_the_lowest_isomer_listed_kj_per_mol": 0.0}

**C13H20Si (±3 kJ/mol)**

{"isomer": "C[Si](C)(C)[C@H]1CCc2ccccc2C1", "delta_h_relative_to_the_lowest_isomer_listed_kj_per_mol": 1.4}
{"isomer": "C[Si](C)(C)c1cccc2c1CCCC2", "delta_h_relative_to_the_lowest_isomer_listed_kj_per_mol": 0.2}
{"isomer": "C[Si](C)(C)[C@H]1CCCc2ccccc21", "delta_h_relative_to_the_lowest_isomer_listed_kj_per_mol": 0.0}

**C7H12O3S (±0.9 kJ/mol)**

{"isomer": "CSC[C@H](OC(C)=O)[C@H]1CO1", "delta_h_relative_to_the_lowest_isomer_listed_kj_per_mol": 2.5}
{"isomer": "CSC[C@H](OC(C)=O)[C@@H]1CO1", "delta_h_relative_to_the_lowest_isomer_listed_kj_per_mol": 0.0}

**C8H14NP (±0.8 kJ/mol)**

{"isomer": "C#C/C=C\\N(C)CP(C)C", "delta_h_relative_to_the_lowest_isomer_listed_kj_per_mol": 6.3}
{"isomer": "C#C/C=C/N(C)CP(C)C", "delta_h_relative_to_the_lowest_isomer_listed_kj_per_mol": 0.0}

**C6H12N2O2 (±1.9 kJ/mol)**

{"isomer": "CC(C)(C)[C@H]1N[C@@H]1[N+](=O)[O-]", "delta_h_relative_to_the_lowest_isomer_listed_kj_per_mol": 235.3}
{"isomer": "CN(C)C[C@](O)(C#N)CO", "delta_h_relative_to_the_lowest_isomer_listed_kj_per_mol": 0.0}